# Conformers, calculated (gas phase, atoms numbered as in the SMILES, hydrogens last, ±0.4 kJ/mol)

## CS[C@@H](C)CC(N)=O

| conformer | shape | ΔE (kJ/mol) |
| --- | --- | --- |
| 1 | C1-S2-C3-C4 165°; S2-C3-C5-C6 -77°; C3-C5-C6-N7 66°; C5-C6-N7-H18 -172° | 0.0 |
| 2 | C1-S2-C3-C4 168°; S2-C3-C5-C6 171°; C3-C5-C6-N7 142°; C5-C6-N7-H18 1° | 1.7 |
| 3 | C1-S2-C3-C4 66°; S2-C3-C5-C6 170°; C3-C5-C6-N7 153°; C5-C6-N7-H18 171° | 2.2 |
| 4 | C1-S2-C3-C4 80°; S2-C3-C5-C6 71°; C3-C5-C6-N7 -130°; C5-C6-N7-H18 172° | 2.6 |
| 5 | C1-S2-C3-C4 -56°; S2-C3-C5-C6 76°; C3-C5-C6-N7 -64°; C5-C6-N7-H18 16° | 3.6 |

## CC(=O)[C@@H]1CCCC[C@@H]1C(N)=O

| conformer | shape | ΔE (kJ/mol) |
| --- | --- | --- |
| 1 | C1-C2-C4-C5 -91°; C8-C9-C10-N11 31°; C9-C10-N11-H26 -174°; C2 on C4 axial; C10 on C9 equatorial | 0.0 |
| 2 | C1-C2-C4-C5 -80°; C8-C9-C10-N11 -26°; C9-C10-N11-H26 -170°; C2 on C4 axial; C10 on C9 equatorial | 2.3 |
| 3 | C1-C2-C4-C5 -149°; C8-C9-C10-N11 -133°; C9-C10-N11-H26 -175°; C2 on C4 equatorial; C10 on C9 axial; hydrogen bond N11-H···O3 1.96 Å | 4.0 |
| 4 | C1-C2-C4-C5 116°; C8-C9-C10-N11 25°; C9-C10-N11-H26 174°; C2 on C4 axial; C10 on C9 equatorial | 20.3 |

## CC(=O)[C@@H]1CCCC[C@H]1C(N)=O

| conformer | shape | ΔE (kJ/mol) |
| --- | --- | --- |
| 1 | C1-C2-C4-C5 -85°; C8-C9-C10-N11 -125°; C9-C10-N11-H26 -24°; C2 on C4 equatorial; C10 on C9 equatorial | 0.0 |
| 2 | C1-C2-C4-C5 -96°; C8-C9-C10-N11 -82°; C9-C10-N11-H26 -19°; C2 on C4 equatorial; C10 on C9 equatorial | 1.3 |
| 3 | C1-C2-C4-C5 49°; C8-C9-C10-N11 105°; C9-C10-N11-H26 26°; C2 on C4 equatorial; C10 on C9 equatorial; hydrogen bond N11-H···O3 2.12 Å | 10.9 |
| 4 | C1-C2-C4-C5 71°; C8-C9-C10-N11 106°; C9-C10-N11-H26 177°; C2 on C4 equatorial; C10 on C9 equatorial | 11.7 |
| 5 | C1-C2-C4-C5 -49°; C8-C9-C10-N11 -52°; C9-C10-N11-H26 -13°; C2 on C4 axial; C10 on C9 axial | 12.7 |

## CCOCN1CC(NC(=O)c2ccncn2)C1

| conformer | shape | ΔE (kJ/mol) |
| --- | --- | --- |
| 1 | C1-C2-O3-C4 -177°; C2-O3-C4-N5 -68°; O3-C4-N5-C6 -175°; C6-C7-N8-C9 -104°; C7-N8-C9-O10 -1° | 0.0 |
| 2 | C1-C2-O3-C4 -80°; C2-O3-C4-N5 -179°; O3-C4-N5-C6 -56°; C6-C7-N8-C9 -114°; C7-N8-C9-O10 -1° | 1.0 |
| 3 | C1-C2-O3-C4 79°; C2-O3-C4-N5 179°; O3-C4-N5-C6 -52°; C6-C7-N8-C9 127°; C7-N8-C9-O10 1° | 4.4 |
| 4 | C1-C2-O3-C4 -179°; C2-O3-C4-N5 -179°; O3-C4-N5-C6 53°; C6-C7-N8-C9 -93°; C7-N8-C9-O10 -2° | 4.7 |
| 5 | C1-C2-O3-C4 -81°; C2-O3-C4-N5 177°; O3-C4-N5-C6 -56°; C6-C7-N8-C9 92°; C7-N8-C9-O10 4° | 5.0 |

## CSCOCOCCCO

| conformer | shape | ΔE (kJ/mol) |
| --- | --- | --- |
| 1 | C1-S2-C3-O4 -66°; S2-C3-O4-C5 -74°; C3-O4-C5-O6 -67°; O4-C5-O6-C7 -68°; C5-O6-C7-C8 180° | 0.0 |
| 2 | C1-S2-C3-O4 -73°; S2-C3-O4-C5 -171°; C3-O4-C5-O6 -74°; O4-C5-O6-C7 -69°; C5-O6-C7-C8 100°; hydrogen bond O10-H···O6 2.03 Å | 0.7 |
| 3 | C1-S2-C3-O4 -66°; S2-C3-O4-C5 -73°; C3-O4-C5-O6 -64°; O4-C5-O6-C7 -71°; C5-O6-C7-C8 -86° | 3.9 |
| 4 | C1-S2-C3-O4 -99°; S2-C3-O4-C5 58°; C3-O4-C5-O6 62°; O4-C5-O6-C7 -178°; C5-O6-C7-C8 180°; hydrogen bond O10-H···O6 2.02 Å | 4.9 |
| 5 | C1-S2-C3-O4 95°; S2-C3-O4-C5 -82°; C3-O4-C5-O6 75°; O4-C5-O6-C7 64°; C5-O6-C7-C8 -170° | 6.5 |

## C[S@@](=O)C[C@@H](CO)C1CC1

| conformer | shape | ΔE (kJ/mol) |
| --- | --- | --- |
| 1 | C1-S2-C4-C5 175°; S2-C4-C5-C6 65°; C4-C5-C6-O7 -76°; C5-C6-O7-H19 75°; C4-C5-C8-C9 81°; hydrogen bond O7-H···O3 1.85 Å | 0.0 |
| 2 | C1-S2-C4-C5 -157°; S2-C4-C5-C6 101°; C4-C5-C6-O7 -43°; C5-C6-O7-H19 -36°; C4-C5-C8-C9 83°; hydrogen bond O7-H···O3 1.86 Å | 4.8 |
| 3 | C1-S2-C4-C5 -55°; S2-C4-C5-C6 -52°; C4-C5-C6-O7 73°; C5-C6-O7-H19 -80°; C4-C5-C8-C9 138°; hydrogen bond O7-H···O3 1.79 Å | 5.0 |
| 4 | C1-S2-C4-C5 174°; S2-C4-C5-C6 51°; C4-C5-C6-O7 48°; C5-C6-O7-H19 -85°; C4-C5-C8-C9 -51°; hydrogen bond O7-H···O3 1.93 Å | 9.2 |
| 5 | C1-S2-C4-C5 177°; S2-C4-C5-C6 65°; C4-C5-C6-O7 -80°; C5-C6-O7-H19 79°; C4-C5-C8-C9 -169°; hydrogen bond O7-H···O3 1.85 Å | 10.3 |